Computed geometry (isolated molecules, Å, at the energy minimum)

15
C5H8OS
O -1.5006 -2.4585 -0.3956
H 1.2281 2.2643 -1.2706
C 0.4748 -2.1256 0.8874
C 0.3102 0.6105 -0.2782
H -0.5121 2.1344 -1.5359
H -1.0731 2.7508 0.9919
S 0.0955 3.2188 0.5398
H 1.1157 0.3757 0.4075
H -1.4255 -0.0796 -1.2598
H 0.4765 -1.5014 1.7805
C -0.6093 -0.3109 -0.5856
H 1.4515 -2.0279 0.4141
C 0.2792 2.0033 -0.8022
C -0.6168 -1.6934 -0.0588
H 0.3060 -3.1607 1.1653

Structure: CC(=O)/C=C/CS